## Computed tautomeric equilibria (gas phase, 298.15 K, ±1.4 to 4 kJ/mol)

tautomer A: tautomer B | ΔH (A to B) (kJ/mol) | ΔG (A to B) (kJ/mol)
- C=C(O)OCC(O)(O)CC#N: CC(=O)OCC(O)(O)CC#N | -117.5 | -118.6
- [O-][N+](O)=CC(O)O: O=[N+]([O-])CC(O)O | -56.5 | -55.9
- CCC(C=C(O)Oc1ccccc1)C12CCCCC1CC2: CCC(CC(=O)Oc1ccccc1)C12CCCCC1CC2 | -106.6 | -103.8